Electron affinities of radicals, computed (isolated molecules, 298.15 K, ±2 kJ/mol):

radical,anion,electron affinity (kJ/mol)
C1CC2[N]CNC2CN1,C1CC2[N-]CNC2CN1,101.8
C1CC2NC[N]C2CN1,C1CC2NC[N-]C2CN1,105.2
C1CC2NCNC2C[N]1,C1CC2NCNC2C[N-]1,102.6
[CH2]S(=O)(=O)c1ccnc(-c2ccccc2)n1,[CH2-]S(=O)(=O)c1ccnc(-c2ccccc2)n1,264.3
C[N]C(=O)C(N)c1ccc(OC)cc1,C[N-]C(=O)C(N)c1ccc(OC)cc1,285.6
CNC(=O)[C](N)c1ccc(OC)cc1,CNC(=O)[C-](N)c1ccc(OC)cc1,121.3
CNC(=O)C([NH])c1ccc(OC)cc1,CNC(=O)C([NH-])c1ccc(OC)cc1,168.8
CC(C)OC(=O)[CH]Br,CC(C)OC(=O)[CH-]Br,194.2